**Effects of one substituent, calculated (gas phase, 298.15 K, ±0.5 kcal/mol)**

**Bond dissociation enthalpy**

substituent	molecule	product	bond dissociation enthalpy (kcal/mol)
trifluoromethoxy	N#CCNC(=S)NOC(F)(F)F	N#CCN[C]=S + [NH]OC(F)(F)F	76.1
H	N#CCNC(N)=S	N#CCN[C]=S + [NH2]	93.5
isopropyl	CC(C)NC(=S)NCC#N	CC(C)[NH] + N#CCN[C]=S	92.4
hydroxy	N#CCNC(=S)NO	N#CCN[C]=S + [NH]O	74.9
chloro	N#CCNC(=S)NCl	N#CCN[C]=S + [NH]Cl	78.6
4-cyanophenyl	N#CCNC(=S)Nc1ccc(C#N)cc1	N#CCN[C]=S + N#Cc1ccc([NH])cc1	77.4

substituent	molecule	product	bond dissociation enthalpy (kcal/mol)
fluoro	CC(=O)OCC#CCF	CC(=O)OCC#C[CH]F + [H]	88.8
hydroxy	CC(=O)OCC#CCO	CC(=O)OCC#C[CH]O + [H]	82.9
dimethylamino	CC(=O)OCC#CCN(C)C	CC(=O)OCC#C[CH]N(C)C + [H]	81.1
cyclopropyl	CC(=O)OCC#CCC1CC1	CC(=O)OCC#C[CH]C1CC1 + [H]	85.9
nitro	CC(=O)OCC#CC[N+](=O)[O-]	CC(=O)OCC#C[CH][N+](=O)[O-] + [H]	87.6
methoxycarbonyl	COC(=O)CC#CCOC(C)=O	COC(=O)[CH]C#CCOC(C)=O + [H]	85.2
bromo	CC(=O)OCC#CCBr	CC(=O)OCC#C[CH]Br + [H]	88.2
methyl	CCC#CCOC(C)=O	C[CH]C#CCOC(C)=O + [H]	88.6
aminomethyl	CC(=O)OCC#CCCN	CC(=O)OCC#C[CH]CN + [H]	89.9
benzyl	CC(=O)OCC#CCCc1ccccc1	CC(=O)OCC#C[CH]Cc1ccccc1 + [H]	89.8
acetyl	CC(=O)CC#CCOC(C)=O	CC(=O)[CH]C#CCOC(C)=O + [H]	84.0
phenyl	CC(=O)OCC#CCc1ccccc1	CC(=O)OCC#C[CH]c1ccccc1 + [H]	79.2
hydroxymethyl	CC(=O)OCC#CCCO	CC(=O)OCC#C[CH]CO + [H]	90.6
isopropyl	CC(=O)OCC#CCC(C)C	CC(=O)OCC#C[CH]C(C)C + [H]	89.8
cyano	CC(=O)OCC#CCC#N	CC(=O)OCC#C[CH]C#N + [H]	83.8
vinyl	C=CCC#CCOC(C)=O	C=C[CH]C#CCOC(C)=O + [H]	78.9
mercapto	CC(=O)OCC#CCS	CC(=O)OCC#C[CH]S + [H]	83.0
acetamido	CC(=O)NCC#CCOC(C)=O	CC(=O)N[CH]C#CCOC(C)=O + [H]	81.8
ethynyl	C#CCC#CCOC(C)=O	C#C[CH]C#CCOC(C)=O + [H]	80.7
chloro	CC(=O)OCC#CCCl	CC(=O)OCC#C[CH]Cl + [H]	87.1

**Exchange of bromine for chlorine with Cl**

substituent	molecule	product	reaction enthalpy (kcal/mol)
4-cyanophenyl	N#Cc1ccc(CCC(N)Br)cc1	N#Cc1ccc(CCC(N)Cl)cc1 + Br	1.5
4-fluorophenyl	NC(Br)CCc1ccc(F)cc1	NC(Cl)CCc1ccc(F)cc1 + Br	2.0
dimethylphosphino	CP(C)CCC(N)Br	CP(C)CCC(N)Cl + Br	2.1
H	CCC(N)Br	CCC(N)Cl + Br	1.9
mercapto	NC(Br)CCS	NC(Cl)CCS + Br	2.6
4-(trifluoromethyl)phenyl	NC(Br)CCc1ccc(C(F)(F)F)cc1	NC(Cl)CCc1ccc(C(F)(F)F)cc1 + Br	2.5